Calculated reaction enthalpies from bond strengths (isolated molecules, 298.15 K, bond dissociation enthalpies in kJ/mol, from a machine-learned potential, ±2 kJ/mol)

NCc1c[nH]c([N+](=O)[O-])n1 + ClCl -> NC(Cl)c1c[nH]c([N+](=O)[O-])n1 + Cl
Broken: C-H in NCc1c[nH]c([N+](=O)[O-])n1 339.2, Cl-Cl in ClCl 242.0
Formed: C-Cl in NC(Cl)c1c[nH]c([N+](=O)[O-])n1 289.1, H-Cl in Cl 431.1
ΔH = 581.2 - 720.2 = -139.0 kJ/mol

CSCC(N)CN(C)C + Br -> CSCC(N)CBr + CNC
Broken: C-N in CSCC(N)CN(C)C 332.4, Br-H in Br 364.7
Formed: C-Br in CSCC(N)CBr 301.0, N-H in CNC 392.6
ΔH = 697.1 - 693.6 = 3.5 kJ/mol

CC(CCN(C)C)c1ccccc1 + N -> CN(C)N + CCC(C)c1ccccc1
Broken: N-C in CC(CCN(C)C)c1ccccc1 335.8, N-H in N 448.6
Formed: N-N in CN(C)N 260.9, C-H in CCC(C)c1ccccc1 424.6
ΔH = 784.4 - 685.5 = 98.9 kJ/mol